Geometry and vibrations of COC(=O)[C@H](Br)CCc1ccc(OC)cc1, C12H15BrO3 (calculated, gas phase, Å, at the energy minimum):

31
COC(=O)[C@H](Br)CCc1ccc(OC)cc1
H -0.46 1.58 0.11
H -0.88 1.77 3.53
C -1.43 0.46 -1.43
C -3.57 -0.46 -2.96
C 0.99 0.17 2.61
H -1.86 0.38 4.08
H 2.97 1.13 -0.80
H 0.75 -1.30 1.08
C 1.11 -0.50 -2.03
Br 2.25 -2.30 2.75
C -0.86 0.75 3.91
H 2.09 -0.88 -2.28
C 2.65 -0.29 0.77
C 0.96 0.41 -0.98
C 2.15 0.83 -0.15
C 0.02 -0.93 -2.77
H -3.64 0.62 -3.09
H -2.40 0.85 -1.18
O 1.59 1.13 3.02
H -3.87 -0.73 -1.95
C 1.55 -0.85 1.65
H 1.88 1.69 0.46
H 0.13 -1.63 -3.59
H 3.45 0.09 1.40
O -2.27 -0.93 -3.25
O -0.27 -0.13 2.95
H -4.23 -0.96 -3.67
H 3.05 -1.11 0.18
C -0.31 0.88 -0.70
H -0.28 0.73 4.83
C -1.26 -0.45 -2.47

Frequencies (harmonic, cm-1): 14, 29, 35, 45, 86, 99, 128, 142, 156, 171, 215, 232, 251, 255, 308, 340, 358, 406, 424, 445, 483, 524, 566, 602, 647, 698, 721, 744, 794, 823, 830, 839, 868, 908, 950, 973, 977, 1021, 1031, 1047, 1083, 1122, 1129, 1178, 1183, 1183, 1186, 1196, 1213, 1215, 1235, 1237, 1283, 1287, 1336, 1340, 1372, 1374, 1410, 1454, 1479, 1480, 1483, 1496, 1501, 1506, 1507, 1518, 1555, 1629, 1665, 1794, 3020, 3048, 3060, 3065, 3088, 3098, 3115, 3141, 3147, 3158, 3166, 3168, 3182, 3205, 3218
Zero-point energy: 662.1 kJ/mol
Entropy at 298.15 K (vibrations below 60 cm^-1 counted as 60): 553.1 J/(mol K)
Rotational constants (GHz): 0.615, 0.202, 0.187